Bond dissociation enthalpy by substituent, computed (gas phase, 298.15 K, from a machine-learned potential, ±0.02 eV):

substituent	molecule	product	bond dissociation enthalpy (eV)
dimethylamino	CC(=O)c1cocc1N(C)C	CC(=O)c1[c]occ1N(C)C + [H]	5.126
tert-butyl	CC(=O)c1cocc1C(C)(C)C	CC(=O)c1[c]occ1C(C)(C)C + [H]	5.134
hydroxy	CC(=O)c1cocc1O	CC(=O)c1[c]occ1O + [H]	5.144
cyclopropyl	CC(=O)c1cocc1C1CC1	CC(=O)c1[c]occ1C1CC1 + [H]	5.150
ethyl	CCc1cocc1C(C)=O	CCc1co[c]c1C(C)=O + [H]	5.151
aminomethyl	CC(=O)c1cocc1CN	CC(=O)c1[c]occ1CN + [H]	5.153
phenyl	CC(=O)c1cocc1-c1ccccc1	CC(=O)c1[c]occ1-c1ccccc1 + [H]	5.155
mercapto	CC(=O)c1cocc1S	CC(=O)c1[c]occ1S + [H]	5.159
hydroxymethyl	CC(=O)c1cocc1CO	CC(=O)c1[c]occ1CO + [H]	5.161
acetamido	CC(=O)Nc1cocc1C(C)=O	CC(=O)Nc1co[c]c1C(C)=O + [H]	5.162
acetoxy	CC(=O)Oc1cocc1C(C)=O	CC(=O)Oc1co[c]c1C(C)=O + [H]	5.163
acetyl	CC(=O)c1cocc1C(C)=O	CC(=O)c1[c]occ1C(C)=O + [H]	5.165
H	CC(=O)c1ccoc1	CC(=O)c1[c]occ1 + [H]	5.181
formyl	CC(=O)c1cocc1C=O	CC(=O)c1[c]occ1C=O + [H]	5.190
bromo	CC(=O)c1cocc1Br	CC(=O)c1[c]occ1Br + [H]	5.191
chloro	CC(=O)c1cocc1Cl	CC(=O)c1[c]occ1Cl + [H]	5.207
methoxy	COc1cocc1C(C)=O	COc1co[c]c1C(C)=O + [H]	5.230
ethynyl	C#Cc1cocc1C(C)=O	C#Cc1co[c]c1C(C)=O + [H]	5.233
methoxycarbonyl	COC(=O)c1cocc1C(C)=O	COC(=O)c1co[c]c1C(C)=O + [H]	5.254
nitro	CC(=O)c1cocc1[N+](=O)[O-]	CC(=O)c1[c]occ1[N+](=O)[O-] + [H]	5.285

substituent	molecule	product	bond dissociation enthalpy (eV)
vinyl	C=CCC(=O)CC1CC1	[CH2]C=C + O=[C]CC1CC1	2.973
ethynyl	C#CCC(=O)CC1CC1	C#C[CH2] + O=[C]CC1CC1	3.102
phenyl	O=C(Cc1ccccc1)CC1CC1	O=[C]CC1CC1 + [CH2]c1ccccc1	3.117
dimethylamino	CN(C)CC(=O)CC1CC1	[CH2]N(C)C + O=[C]CC1CC1	3.254
cyano	N#CCC(=O)CC1CC1	[CH2]C#N + O=[C]CC1CC1	3.258
formyl	O=CCC(=O)CC1CC1	[CH2]C=O + O=[C]CC1CC1	3.267
amino	NCC(=O)CC1CC1	[CH2]N + O=[C]CC1CC1	3.327
mercapto	O=C(CS)CC1CC1	O=[C]CC1CC1 + [CH2]S	3.341
chloro	O=C(CCl)CC1CC1	O=[C]CC1CC1 + [CH2]Cl	3.454
cyclopropyl	O=C(CC1CC1)CC1CC1	O=[C]CC1CC1 + [CH2]C1CC1	3.484
nitro	O=C(CC1CC1)C[N+](=O)[O-]	O=[C]CC1CC1 + [CH2][N+](=O)[O-]	3.488
carbamoyl	NC(=O)CC(=O)CC1CC1	[CH2]C(N)=O + O=[C]CC1CC1	3.530
hydroxy	O=C(CO)CC1CC1	O=[C]CC1CC1 + [CH2]O	3.569
fluoro	O=C(CF)CC1CC1	O=[C]CC1CC1 + [CH2]F	3.605
tert-butyl	CC(C)(C)CC(=O)CC1CC1	[CH2]C(C)(C)C + O=[C]CC1CC1	3.613
isopropyl	CC(C)CC(=O)CC1CC1	[CH2]C(C)C + O=[C]CC1CC1	3.641
dimethoxyphosphoryl	COP(=O)(CC(=O)CC1CC1)OC	[CH2]P(=O)(OC)OC + O=[C]CC1CC1	3.665
benzyl	O=C(CCc1ccccc1)CC1CC1	O=[C]CC1CC1 + [CH2]Cc1ccccc1	3.695
aminomethyl	NCCC(=O)CC1CC1	[CH2]CN + O=[C]CC1CC1	3.698
hydroxymethyl	O=C(CCO)CC1CC1	O=[C]CC1CC1 + [CH2]CO	3.732

substituent	molecule	product	bond dissociation enthalpy (eV)
dimethylamino	CN(C)CNC(=O)CCN	CN(C)CN[C]=O + [CH2]CN	3.903
cyclopropyl	NCCC(=O)NCC1CC1	[CH2]CN + O=[C]NCC1CC1	3.907
ethyl	CCCNC(=O)CCN	CCCN[C]=O + [CH2]CN	3.909
vinyl	C=CCNC(=O)CCN	C=CCN[C]=O + [CH2]CN	3.914
H	CNC(=O)CCN	CN[C]=O + [CH2]CN	3.915
methoxy	COCNC(=O)CCN	COCN[C]=O + [CH2]CN	3.915
tert-butyl	CC(C)(C)CNC(=O)CCN	CC(C)(C)CN[C]=O + [CH2]CN	3.921
amino	NCCC(=O)NCN	[CH2]CN + NCN[C]=O	3.921
ethynyl	C#CCNC(=O)CCN	C#CCN[C]=O + [CH2]CN	3.942
acetyl	CC(=O)CNC(=O)CCN	CC(=O)CN[C]=O + [CH2]CN	3.945
acetoxy	CC(=O)OCNC(=O)CCN	CC(=O)OCN[C]=O + [CH2]CN	3.949
acetamido	CC(=O)NCNC(=O)CCN	CC(=O)NCN[C]=O + [CH2]CN	3.966
benzyl	NCCC(=O)NCCc1ccccc1	[CH2]CN + O=[C]NCCc1ccccc1	3.967
carboxy	NCCC(=O)NCC(=O)O	[CH2]CN + O=[C]NCC(=O)O	3.988
hydroxy	NCCC(=O)NCO	[CH2]CN + O=[C]NCO	3.991
mercapto	NCCC(=O)NCS	[CH2]CN + O=[C]NCS	3.993
chloro	NCCC(=O)NCCl	[CH2]CN + O=[C]NCCl	4.009
trifluoromethyl	NCCC(=O)NCC(F)(F)F	[CH2]CN + O=[C]NCC(F)(F)F	4.022
bromo	NCCC(=O)NCBr	[CH2]CN + O=[C]NCBr	4.026
methylsulfonyl	CS(=O)(=O)CNC(=O)CCN	CS(=O)(=O)CN[C]=O + [CH2]CN	4.063